# Geometry and vibrations, computed (gas phase, Å, at the energy minimum)

## CCC(CBr)(OC)OC, C6H13BrO2

Harmonic vibrations (cm^-1): 64, 111, 121, 136, 143, 180, 194, 235, 258, 282, 342, 362, 370, 437, 570, 604, 700, 753, 788, 856, 948, 994, 1015, 1084, 1104, 1125, 1152, 1183, 1186, 1196, 1226, 1235, 1262, 1292, 1342, 1388, 1419, 1467, 1472, 1483, 1494, 1507, 1507, 1512, 1519, 1523, 1530, 3025, 3028, 3044, 3071, 3096, 3098, 3107, 3122, 3126, 3128, 3146, 3146, 3192
Zero-point energy: 5.145 eV
Entropy at 298.15 K (vibrations below 60 cm^-1 counted as 60): 439.8 J/(mol K)
Rotational constants (GHz): 1.693, 0.753, 0.598

22
CCC(CBr)(OC)OC C6H13BrO2
H 0.10 -2.25 1.25
H -1.00 2.50 -0.05
O 0.56 1.26 -0.67
H 1.84 -0.54 0.44
H 0.33 3.23 -0.98
H -2.01 0.40 -1.12
C -0.31 2.36 -0.89
H 1.49 -2.97 0.44
H -0.87 2.24 -1.81
H -0.03 -2.82 -0.41
H 0.74 -0.21 2.40
C -1.23 -0.35 -1.15
H -0.54 0.92 2.87
C 0.62 -2.32 0.30
H 0.76 1.46 1.79
C 1.06 -0.95 -0.20
Br -0.71 -0.56 -3.00
H 1.49 -1.02 -1.20
H -1.63 -1.30 -0.82
O -0.72 0.24 0.99
C 0.12 0.62 2.06
C -0.06 0.07 -0.26

## FC(F)(F)[C@H]1c2ncncc2[C@H]1/N=C/[C@H]1CCCSC1, C13H14F3N3S

Harmonic vibrations (cm^-1): 19, 33, 38, 69, 70, 85, 113, 131, 180, 194, 199, 256, 282, 308, 327, 344, 354, 364, 379, 424, 452, 478, 504, 531, 538, 612, 656, 667, 688, 697, 751, 787, 791, 804, 829, 842, 864, 876, 921, 929, 946, 960, 968, 984, 1009, 1022, 1069, 1072, 1088, 1106, 1121, 1146, 1151, 1163, 1179, 1197, 1211, 1212, 1233, 1244, 1259, 1278, 1288, 1294, 1310, 1312, 1329, 1340, 1371, 1384, 1394, 1394, 1398, 1423, 1467, 1471, 1471, 1485, 1498, 1614, 1641, 1725, 3006, 3016, 3021, 3031, 3038, 3057, 3068, 3081, 3082, 3109, 3111, 3121, 3178, 3198
Zero-point energy: 7.112 eV
Entropy at 298.15 K (vibrations below 60 cm^-1 counted as 60): 567.0 J/(mol K)
Rotational constants (GHz): 0.554, 0.178, 0.156

34
FC(F)(F)[C@H]1c2ncncc2[C@H]1/N=C/[C@H]1CCCSC1 C13H14F3N3S
H -1.82 0.80 5.14
C -0.62 1.26 1.91
H -2.42 0.04 3.66
H 1.36 0.63 2.41
H 0.69 1.83 -5.46
C 1.42 -0.09 -2.37
C 0.07 -1.07 2.60
N 0.10 0.18 -4.37
N 1.88 1.70 -3.80
C 1.16 -1.30 -1.47
H 1.25 0.85 -0.08
C -1.04 1.67 3.32
H 1.94 -2.06 -1.54
H -1.49 0.86 1.37
C 0.49 0.21 1.89
N 0.79 -1.17 -0.08
F -2.32 -1.74 -2.92
H 0.08 -2.61 -2.98
H 3.00 1.40 -2.08
F -1.70 -0.43 -1.32
F -1.67 -2.57 -1.04
C 0.41 -0.44 -3.25
S -0.28 -0.79 4.34
H -0.30 2.15 1.36
H 0.86 -1.82 2.55
C 0.90 -0.03 0.47
C -1.54 0.49 4.13
C -1.44 -1.60 -1.92
C 2.18 1.02 -2.68
H -0.19 2.12 3.84
C 0.88 1.25 -4.56
H -1.82 2.42 3.26
C -0.03 -1.66 -2.46
H -0.81 -1.50 2.11

## FC(F)(F)[C@H]1c2ncncc2[C@H]1/N=C/[C@@H]1CCCSC1, C13H14F3N3S

Harmonic vibrations (cm^-1): 18, 32, 40, 68, 70, 84, 113, 135, 180, 185, 208, 256, 282, 309, 328, 339, 352, 364, 376, 418, 451, 481, 507, 531, 538, 622, 655, 667, 688, 713, 750, 781, 787, 804, 811, 838, 864, 876, 920, 938, 946, 954, 971, 986, 1008, 1026, 1070, 1075, 1086, 1106, 1120, 1144, 1151, 1162, 1179, 1197, 1211, 1220, 1233, 1234, 1263, 1278, 1289, 1297, 1310, 1324, 1327, 1340, 1346, 1384, 1394, 1395, 1413, 1423, 1467, 1471, 1471, 1486, 1496, 1613, 1641, 1724, 3007, 3019, 3030, 3036, 3039, 3042, 3077, 3080, 3094, 3097, 3108, 3112, 3178, 3199
Zero-point energy: 7.112 eV
Entropy at 298.15 K (vibrations below 60 cm^-1 counted as 60): 567.1 J/(mol K)
Rotational constants (GHz): 0.528, 0.181, 0.158

34
FC(F)(F)[C@H]1c2ncncc2[C@H]1/N=C/[C@@H]1CCCSC1 C13H14F3N3S
N -0.85 -0.69 -0.46
H -1.01 -0.68 2.23
H 1.60 -0.90 -3.53
C 1.66 -0.11 1.79
C 1.03 0.01 -3.53
H 0.29 -0.02 4.38
H -0.81 -2.24 4.15
C -0.73 1.46 -2.92
F -2.70 1.55 0.22
N 1.45 0.99 -4.34
C 0.37 -0.86 -0.15
H -1.82 -1.03 -2.24
H -0.99 -2.34 1.70
N -0.36 2.45 -3.71
C -1.84 1.16 -1.93
C -0.38 -1.57 2.15
H 1.04 0.79 1.90
F -2.29 3.26 -1.02
C 0.80 -1.25 1.23
F -0.66 2.16 -0.14
H 0.67 -2.91 3.48
C -0.11 0.24 -2.78
S 2.40 -0.52 3.38
C -1.17 -0.28 -1.80
C 0.88 -0.93 4.26
H 1.14 2.89 -5.06
H -2.85 1.15 -2.35
H 1.44 -2.13 1.15
H 2.48 0.13 1.12
H 1.17 -0.69 -0.87
C -1.87 2.03 -0.70
C 0.76 2.13 -4.39
H 1.19 -1.26 5.25
C 0.07 -2.00 3.54

## FC(F)(F)[C@H]1c2ncncc2[C@H]1/N=C\[C@@H]1CCCSC1, C13H14F3N3S

Harmonic vibrations (cm^-1): 18, 42, 57, 74, 79, 94, 97, 142, 168, 205, 211, 254, 287, 305, 332, 346, 359, 377, 403, 425, 483, 499, 509, 528, 539, 579, 650, 664, 687, 696, 759, 774, 789, 796, 816, 842, 852, 880, 915, 945, 954, 956, 969, 974, 1017, 1049, 1065, 1080, 1093, 1103, 1114, 1122, 1151, 1161, 1174, 1197, 1206, 1219, 1229, 1235, 1265, 1277, 1293, 1296, 1308, 1320, 1328, 1334, 1361, 1385, 1392, 1397, 1416, 1429, 1470, 1472, 1473, 1486, 1498, 1608, 1642, 1715, 3016, 3033, 3034, 3040, 3052, 3067, 3076, 3082, 3086, 3103, 3106, 3111, 3166, 3198
Zero-point energy: 7.122 eV
Entropy at 298.15 K (vibrations below 60 cm^-1 counted as 60): 563.3 J/(mol K)
Rotational constants (GHz): 0.555, 0.190, 0.154

34
FC(F)(F)[C@H]1c2ncncc2[C@H]1/N=C\[C@@H]1CCCSC1 C13H14F3N3S
C 0.25 -0.29 2.17
C 1.64 -0.69 -0.25
H 0.11 1.39 -2.34
H -1.55 -1.10 -2.58
S -3.21 0.92 0.71
F 3.59 1.57 0.02
C -3.37 -0.79 -1.47
C 1.93 -0.29 3.75
N 1.40 0.30 -1.27
F 4.38 0.22 -1.47
C -1.70 1.38 -0.17
H -2.21 0.52 -2.73
H 2.18 -0.22 4.80
H 3.63 -1.70 0.13
N 0.63 -0.20 3.46
H 1.34 -1.67 -0.61
F 5.23 0.26 0.51
C -4.12 0.30 -0.72
H -0.81 -0.23 1.98
H -1.91 2.20 -0.86
N 2.97 -0.48 2.91
C 3.14 -0.74 0.28
H -1.01 1.76 0.59
H -0.90 -0.61 -0.23
C 0.21 0.65 -1.55
C -1.08 0.20 -0.93
C 4.08 0.34 -0.18
H -3.99 -1.14 -2.30
H -3.20 -1.63 -0.80
C -2.03 -0.30 -2.02
C 2.55 -0.54 1.66
C 1.24 -0.45 1.22
H -4.35 1.14 -1.39
H -5.07 -0.08 -0.33